Computed reaction enthalpies from bond strengths (isolated molecules, 298.15 K, bond dissociation enthalpies in kJ/mol, ±2 kJ/mol):

CC(CN)CCC(F)(F)F + Cl -> FC(F)(F)CCl + CC(C)CN
Broken: C-C in CC(CN)CCC(F)(F)F 388.5, Cl-H in Cl 431.1
Formed: C-Cl in FC(F)(F)CCl 345.5, C-H in CC(C)CN 424.9
ΔH = 819.6 - 770.4 = 49.2 kJ/mol

c1cnc2c(n1)OCO2 + Cl -> ClC1Oc2nccnc2O1 + [H][H]
Broken: C-H in c1cnc2c(n1)OCO2 394.7, Cl-H in Cl 431.1
Formed: C-Cl in ClC1Oc2nccnc2O1 338.3, H-H in [H][H] 435.4
ΔH = 825.8 - 773.7 = 52.1 kJ/mol

CC(C)(C)C(C)(C)C[N+](=O)[O-] + Cl -> CC(C)(C)C(C)(CCl)C[N+](=O)[O-] + [H][H]
Broken: C-H in CC(C)(C)C(C)(C)C[N+](=O)[O-] 425.6, Cl-H in Cl 431.1
Formed: C-Cl in CC(C)(C)C(C)(CCl)C[N+](=O)[O-] 348.8, H-H in [H][H] 435.4
ΔH = 856.7 - 784.2 = 72.5 kJ/mol

COC(=O)CN=CSC + Cl -> CSC=NCC(=O)OCCl + [H][H]
Broken: C-H in COC(=O)CN=CSC 416.3, Cl-H in Cl 431.1
Formed: C-Cl in CSC=NCC(=O)OCCl 338.4, H-H in [H][H] 435.4
ΔH = 847.4 - 773.8 = 73.6 kJ/mol

CC(=O)OC(N)C(=O)OCC(N)=O + C -> COC(N)C(=O)OCC(N)=O + CC=O
Broken: O-C in CC(=O)OC(N)C(=O)OCC(N)=O 424.0, C-H in C 438.0
Formed: O-C in COC(N)C(=O)OCC(N)=O 360.9, C-H in CC=O 372.9
ΔH = 862.0 - 733.8 = 128.2 kJ/mol